Electron affinities of radicals (computed, isolated molecules, 298.15 K, machine-learned potential, ±1.9 kJ/mol)

radical: anion, electron affinity (kJ/mol)
- N[CH]C(=O)CCC=O: N[CH-]C(=O)CCC=O, 137.4
- [NH]CC(=O)CCC=O: [NH-]CC(=O)CCC=O, 149.2
- NCC(=O)C[CH]C=O: NCC(=O)C[CH-]C=O, 225.1
- NCC(=O)[CH]CC=O: NCC(=O)[CH-]CC=O, 229.8